## Bonds broken and formed, calculated (gas phase, 298.15 K, bond dissociation enthalpies in kJ/mol, machine-learned potential, ±3 kJ/mol)

CC(=O)c1nnc(NO)nc1F + hydrogen fluoride, F -> fluoromethane, CF + O=Cc1nnc(NO)nc1F
Broken: C-C in CC(=O)c1nnc(NO)nc1F 366.9, F-H in hydrogen fluoride, F 570.3
Formed: C-F in fluoromethane, CF 461.5, C-H in O=Cc1nnc(NO)nc1F 387.5
ΔH = 937.2 - 849.0 = 88.2 kJ/mol

CC(=O)Nc1cccc(S(=O)(=O)NCN)c1 + chlorine, ClCl -> NCNS(=O)(=O)c1cccc(NC(=O)CCl)c1 + hydrogen chloride, Cl
Broken: C-H in CC(=O)Nc1cccc(S(=O)(=O)NCN)c1 412.2, Cl-Cl in chlorine, ClCl 242.0
Formed: C-Cl in NCNS(=O)(=O)c1cccc(NC(=O)CCl)c1 334.7, H-Cl in hydrogen chloride, Cl 431.1
ΔH = 654.2 - 765.8 = -111.6 kJ/mol